Computed geometry (gas phase, Å, at the energy minimum)

FC(F)(F)[C@H]1CC[C@@H]1C1CCC1, C9H13F3

Rotational constants (GHz): 1.521, 0.620, 0.494

25
C9H13F3
F -0.7678 1.1994 -3.5400
C -0.3272 0.3760 -2.5776
F 1.0133 0.3883 -2.6302
F -0.7179 -0.8615 -2.9156
C -0.8302 0.7831 -1.2286
C -2.3408 0.6599 -0.9478
C -1.9797 0.2006 0.4821
C -0.5628 -0.1564 -0.0285
C 0.6200 0.1074 0.8588
C 2.0361 -0.2956 0.3824
C 2.3534 -0.7137 1.8344
C 0.8330 -0.8074 2.0881
H -0.4612 1.7893 -1.0287
H -2.7754 -0.1523 -1.5273
H -2.9453 1.5543 -1.0663
H -2.5732 -0.5940 0.9265
H -1.9365 1.0448 1.1706
H -0.5469 -1.1918 -0.3784
H 0.6191 1.1546 1.1756
H 1.9821 -1.1631 -0.2762
H 2.6550 0.4651 -0.0873
H 2.9509 -1.6087 1.9890
H 2.7943 0.1095 2.3944
H 0.4616 -1.8122 1.8813
H 0.4458 -0.4755 3.0491

FC(F)(F)[C@H]1CC[C@@H]1S, C5H7F3S

Rotational constants (GHz): 2.095, 0.991, 0.787

16
C5H7F3S
F 2.1296 1.2028 -0.9302
C 0.8481 1.4748 -0.6436
F 0.1878 1.5084 -1.8102
F 0.8057 2.7111 -0.1332
C 0.2764 0.4636 0.3004
C -1.2431 0.4735 0.5623
C -1.2005 -1.0722 0.5505
C 0.1341 -0.9827 -0.2178
S 1.3617 -2.2215 0.2230
H 0.8548 0.4917 1.2217
H -1.5840 0.9655 1.4676
H -1.7862 0.8654 -0.2949
H -1.0441 -1.4708 1.5522
H -2.0136 -1.6068 0.0691
H -0.0394 -0.9897 -1.2917
H 2.3126 -1.8131 -0.6251

FC(F)(F)[C@H]1CC[C@H]1c1ccccc1, C11H11F3

Rotational constants (GHz): 1.238, 0.508, 0.455

25
C11H11F3
F 3.0614 0.3065 1.8434
C 1.8460 0.1211 1.3028
F 0.9537 0.6027 2.1732
F 1.6564 -1.2053 1.2324
C 1.7548 0.7993 -0.0330
C 2.6101 0.1068 -1.1188
C 1.3338 -0.5771 -1.6577
C 0.4920 0.4672 -0.8915
C -0.8237 0.1325 -0.2513
C -1.6748 1.1744 0.1250
C -2.8921 0.9175 0.7398
C -3.2850 -0.3953 0.9817
C -2.4518 -1.4398 0.6035
C -1.2287 -1.1772 -0.0069
H 1.9416 1.8555 0.1491
H 3.0150 0.8374 -1.8145
H 3.4126 -0.5363 -0.7678
H 1.1962 -0.6148 -2.7351
H 1.2246 -1.5766 -1.2467
H 0.3433 1.3315 -1.5409
H -1.3754 2.1977 -0.0656
H -3.5354 1.7378 1.0252
H -4.2335 -0.5999 1.4575
H -2.7505 -2.4629 0.7835
H -0.5905 -2.0027 -0.2872

FC(F)(F)[C@H]1CC[C@H]1c1ccco1, C9H9F3O

Rotational constants (GHz): 1.250, 0.711, 0.555

22
C9H9F3O
F 1.7578 -0.1713 -2.2598
C 1.9646 -0.1324 -0.9386
F 1.7458 1.1226 -0.5362
F 3.2696 -0.3831 -0.7346
C 1.1263 -1.1435 -0.2136
C 1.1269 -1.1343 1.3250
C -0.3527 -1.5721 1.2678
C -0.4326 -1.0463 -0.1870
C -0.9950 0.3217 -0.2774
C -1.4161 1.2340 0.6362
C -1.8036 2.3981 -0.1040
C -1.5904 2.0997 -1.4066
O -1.1008 0.8378 -1.5343
H 1.4184 -2.1198 -0.5979
H 1.2254 -0.1199 1.7058
H 1.8382 -1.7848 1.8248
H -0.4519 -2.6549 1.2919
H -1.0412 -1.1347 1.9854
H -0.9281 -1.6889 -0.9121
H -1.4397 1.1060 1.7036
H -2.1879 3.3239 0.2837
H -1.7329 2.6423 -2.3221